Calculated torsional profiles (gas phase, the rest relaxed at each angle, atoms numbered as in the SMILES, hydrogens last, from a machine-learned potential, ±0.4 kJ/mol)

**Nc1ccc([C@@H]2COC(=O)[C@@H]2F)cc1**

| C4-C5-C6-C7 angle (degrees) | relative energy (kJ/mol) |
| --- | --- |
| 0 | 6.5 |
| 15 | 5.7 |
| 30 | 3.4 |
| 45 | 0.7 |
| 60 | 0.4 |
| 75 | 2.8 |
| 90 | 5.4 |
| 105 | 6.5 |
| 120 | 6.5 |
| 135 | 6.3 |
| 150 | 6.1 |
| 165 | 6.1 |
| 180 | 6.0 |
| 195 | 5.1 |
| 210 | 2.6 |
| 225 | 0.2 |
| 240 | 0.0 |
| 255 | 2.1 |
| 270 | 4.9 |
| 285 | 6.5 |
| 300 | 6.7 |
| 315 | 6.5 |
| 330 | 6.5 |
| 345 | 6.6 |

**F[C@@H]1O[C@@H]1c1ccc(Cl)cc1**

| O3-C4-C5-C6 angle (degrees) | relative energy (kJ/mol) |
| --- | --- |
| 0 | 1.4 |
| 15 | 3.8 |
| 30 | 6.3 |
| 45 | 8.3 |
| 60 | 9.5 |
| 75 | 10.3 |
| 90 | 11.0 |
| 105 | 10.1 |
| 120 | 7.1 |
| 135 | 3.4 |
| 150 | 0.6 |
| 165 | 0.0 |
| 180 | 1.4 |
| 195 | 3.9 |
| 210 | 6.5 |
| 225 | 8.5 |
| 240 | 9.6 |
| 255 | 10.5 |
| 270 | 11.0 |
| 285 | 10.1 |
| 300 | 7.3 |
| 315 | 3.6 |
| 330 | 0.7 |
| 345 | 0.0 |

**C#CCN1C=CNC=C1**

| C2-C3-N4-C5 angle (degrees) | relative energy (kJ/mol) |
| --- | --- |
| 0 | 18.6 |
| 15 | 15.6 |
| 30 | 10.3 |
| 45 | 4.0 |
| 60 | 0.0 |
| 75 | 0.7 |
| 90 | 5.3 |
| 105 | 10.9 |
| 120 | 14.0 |
| 135 | 10.5 |
| 150 | 5.9 |
| 165 | 2.8 |
| 180 | 3.5 |
| 195 | 2.8 |
| 210 | 5.9 |
| 225 | 10.5 |
| 240 | 14.0 |
| 255 | 10.9 |
| 270 | 5.3 |
| 285 | 0.7 |
| 300 | 0.0 |
| 315 | 4.0 |
| 330 | 10.3 |
| 345 | 15.6 |

**CC(=O)[C@@H]1NC(=O)[C@@H]1Br**

| C1-C2-C4-N5 angle (degrees) | relative energy (kJ/mol) |
| --- | --- |
| 0 | 5.0 |
| 15 | 3.2 |
| 30 | 4.8 |
| 45 | 10.9 |
| 60 | 13.8 |
| 75 | 18.8 |
| 90 | 23.3 |
| 105 | 25.3 |
| 120 | 23.7 |
| 135 | 18.3 |
| 150 | 10.6 |
| 165 | 4.8 |
| 180 | 0.0 |
| 195 | 1.6 |
| 210 | 7.6 |
| 225 | 14.5 |
| 240 | 21.0 |
| 255 | 26.9 |
| 270 | 31.9 |
| 285 | 33.3 |
| 300 | 28.2 |
| 315 | 20.8 |
| 330 | 14.3 |
| 345 | 9.1 |

**[C-]#[N+]C[Si](C)(C)C**

| N2-C3-Si4-C5 angle (degrees) | relative energy (kJ/mol) |
| --- | --- |
| 0 | 8.8 |
| 15 | 7.5 |
| 30 | 4.4 |
| 45 | 1.3 |
| 60 | 0.0 |
| 75 | 1.3 |
| 90 | 4.3 |
| 105 | 7.4 |
| 120 | 8.8 |
| 135 | 7.6 |
| 150 | 4.4 |
| 165 | 1.3 |
| 180 | 0.0 |
| 195 | 1.3 |
| 210 | 4.4 |
| 225 | 7.6 |
| 240 | 8.8 |
| 255 | 7.4 |
| 270 | 4.3 |
| 285 | 1.3 |
| 300 | 0.0 |
| 315 | 1.3 |
| 330 | 4.4 |
| 345 | 7.5 |

**C[C@@H](Br)C(F)(F)F**

| C1-C2-C4-F5 angle (degrees) | relative energy (kJ/mol) |
| --- | --- |
| 0 | 21.9 |
| 15 | 18.7 |
| 30 | 10.7 |
| 45 | 3.1 |
| 60 | 0.0 |
| 75 | 2.9 |
| 90 | 10.5 |
| 105 | 18.7 |
| 120 | 21.9 |
| 135 | 17.8 |
| 150 | 9.7 |
| 165 | 2.6 |
| 180 | 0.0 |
| 195 | 3.2 |
| 210 | 10.8 |
| 225 | 18.7 |
| 240 | 21.9 |
| 255 | 18.3 |
| 270 | 10.6 |
| 285 | 3.3 |
| 300 | 0.0 |
| 315 | 2.3 |
| 330 | 9.4 |
| 345 | 17.7 |